# Enthalpies of homolysis of SCC=CCc1ccccc1, calculated (gas phase, 298.15 K, ±2 kJ/mol)

bond	radicals formed	enthalpy of homolysis (kJ/mol)
C-S	sulfanyl radical ([SH]) + [CH2]C=CCc1ccccc1	254.5
C-C	[CH2]S + [CH]=CCc1ccccc1	400.6
C-C	[CH]=CCS + benzyl radical ([CH2]c1ccccc1)	374.2
C-C	[CH2]C=CCS + phenyl radical ([c]1ccccc1)	368.0
S-H	[S]CC=CCc1ccccc1 + hydrogen atom ([H])	366.7
C-H	S[CH]C=CCc1ccccc1 + hydrogen atom ([H])	346.4
C-H	SC[C]=CCc1ccccc1 + hydrogen atom ([H])	454.5
C-H	SCC=[C]Cc1ccccc1 + hydrogen atom ([H])	454.1
C-H	SCC=C[CH]c1ccccc1 + hydrogen atom ([H])	339.8
C-H	SCC=CCc1[c]cccc1 + hydrogen atom ([H])	470.9
C-H	SCC=CCc1c[c]ccc1 + hydrogen atom ([H])	470.4
C-H	SCC=CCc1cc[c]cc1 + hydrogen atom ([H])	472.5